**Isomers of C9H10N2O2 (calculated, gas phase, 298.15 K, ±0.2 kcal/mol)**

isomer	enthalpy above the lowest of these (kcal/mol)
N/C=N/OC(=O)Cc1ccccc1	3.5
N/C=N\OC(=O)Cc1ccccc1	0.0